Effects of one substituent, calculated (gas phase, 298.15 K, ±0.5 kcal/mol)

Bond dissociation enthalpy:

substituent: molecule | product | bond dissociation enthalpy (kcal/mol)
- phenyl: C#CC(C)(C)Cc1ccccc1 | C#C[C](C)Cc1ccccc1 + [CH3] | 76.9
- mercapto: C#CC(C)(C)CS | C#C[C](C)CS + [CH3] | 76.6
- benzyl: C#CC(C)(C)CCc1ccccc1 | C#C[C](C)CCc1ccccc1 + [CH3] | 76.1
- ethyl: C#CC(C)(C)CCC | C#C[C](C)CCC + [CH3] | 76.5
- H: tert-butylacetylene (C#CC(C)(C)C) | C#C[C](C)C + [CH3] | 76.8
- fluoro: C#CC(C)(C)CF | C#C[C](C)CF + [CH3] | 78.4
- methoxy: C#CC(C)(C)COC | C#C[C](C)COC + [CH3] | 77.8
- cyano: C#CC(C)(C)CC#N | C#C[C](C)CC#N + [CH3] | 78.8

Proton affinity:

substituent: molecule | product | proton affinity (kcal/mol)
- H: C#CC1CNCCO1 | C#CC1C[NH2+]CCO1 | 219.2
- methoxy: C#CC1CN(OC)CCO1 | C#CC1C[NH+](OC)CCO1 | 218.4
- cyclopropyl: C#CC1CN(C2CC2)CCO1 | C#CC1C[NH+](C2CC2)CCO1 | 227.0
- methylthio: C#CC1CN(SC)CCO1 | C#CC1C[NH+](SC)CCO1 | 215.0
- dimethylamino: C#CC1CN(N(C)C)CCO1 | C#CC1C[NH+](N(C)C)CCO1 | 226.9
- tert-butyl: C#CC1CN(C(C)(C)C)CCO1 | C#CC1C[NH+](C(C)(C)C)CCO1 | 233.4
- mercapto: C#CC1CN(S)CCO1 | C#CC1C[NH+](S)CCO1 | 213.4
- isopropyl: C#CC1CN(C(C)C)CCO1 | C#CC1C[NH+](C(C)C)CCO1 | 231.5